Conformers (calculated, isolated molecules, atoms numbered as in the SMILES, hydrogens last, machine-learned potential, ±0.4 kJ/mol):

**C=C[C@H](OC)OC(=O)CN**

conformer: shape | ΔE (kJ/mol)
- 1: C1-C2-C3-O4 -136°; C2-C3-O4-C5 171°; C2-C3-O6-C7 -91°; C3-O6-C7-O8 -1°; O6-C7-C9-N10 177° | 0.00
- 2: C1-C2-C3-O4 -127°; C2-C3-O4-C5 172°; C2-C3-O6-C7 -135°; C3-O6-C7-O8 -1°; O6-C7-C9-N10 179° | 0.08
- 3: C1-C2-C3-O4 -9°; C2-C3-O4-C5 170°; C2-C3-O6-C7 -137°; C3-O6-C7-O8 1°; O6-C7-C9-N10 -179° | 0.79
- 4: C1-C2-C3-O4 -4°; C2-C3-O4-C5 170°; C2-C3-O6-C7 -84°; C3-O6-C7-O8 1°; O6-C7-C9-N10 176° | 1.74
- 5: C1-C2-C3-O4 -119°; C2-C3-O4-C5 107°; C2-C3-O6-C7 -165°; C3-O6-C7-O8 4°; O6-C7-C9-N10 -177° | 4.21

**N#Cc1ccc(/C=N/CN)cc1**

- 1: C5-C6-C7-N8 0°; C7-N8-C9-N10 124°; N8-C9-N10-H18 -60° | 0.00
- 2: C5-C6-C7-N8 -180°; C7-N8-C9-N10 -123°; N8-C9-N10-H18 -58° | 10.04

**N#Cc1ccc(/C=N\CN)cc1**

- 1: C5-C6-C7-N8 -143°; C7-N8-C9-N10 146°; N8-C9-N10-H18 53° | 0.00
- 2: C5-C6-C7-N8 42°; C7-N8-C9-N10 -96°; N8-C9-N10-H18 -167° | 3.82
- 3: C5-C6-C7-N8 -141°; C7-N8-C9-N10 143°; N8-C9-N10-H18 56° | 8.90

**OB(O)c1ccccn1**

- 1: H10-O1-B2-O3 0°; O1-B2-O3-H11 180°; O1-B2-C4-C5 0°; hydrogen bond O3-H···N9 2.23 Å | 0.00
- 2: H10-O1-B2-O3 -180°; O1-B2-O3-H11 -180°; O1-B2-C4-C5 0°; hydrogen bond O3-H···N9 2.18 Å | 14.62
- 3: H10-O1-B2-O3 -179°; O1-B2-O3-H11 0°; O1-B2-C4-C5 3° | 33.07

**CN(C)[C@H]1CC[C@H](C(=O)O)C1**

- 1: C1-N2-C4-C5 59°; C6-C7-C8-O9 -106°; C7-C8-O10-H24 -178° | 0.00
- 2: C1-N2-C4-C5 -178°; C6-C7-C8-O9 -15°; C7-C8-O10-H24 178° | 1.90
- 3: C1-N2-C4-C5 168°; C6-C7-C8-O9 -103°; C7-C8-O10-H24 -177° | 8.85
- 4: C1-N2-C4-C5 -50°; C6-C7-C8-O9 -96°; C7-C8-O10-H24 -177° | 9.10
- 5: C1-N2-C4-C5 -49°; C6-C7-C8-O9 -25°; C7-C8-O10-H24 177° | 9.28

**CN(C)[C@H]1CC[C@@H](C(=O)O)C1**

- 1: C1-N2-C4-C5 -179°; C6-C7-C8-O9 8°; C7-C8-O10-H24 -178° | 0.00
- 2: C1-N2-C4-C5 -176°; C6-C7-C8-O9 99°; C7-C8-O10-H24 177° | 1.62
- 3: C1-N2-C4-C5 -178°; C6-C7-C8-O9 -133°; C7-C8-O10-H24 178° | 3.39
- 4: C1-N2-C4-C5 76°; C6-C7-C8-O9 17°; C7-C8-O10-H24 -177° | 7.25
- 5: C1-N2-C4-C5 -62°; C6-C7-C8-O9 16°; C7-C8-O10-H24 -177° | 7.83